## Electron affinities of radicals (calculated, gas phase, 298.15 K, machine-learned potential, ±2 kJ/mol)

radical: anion | electron affinity (kJ/mol)
- CNc1ccc(NC(=O)NC2C[N]CC3CCCCC3C2)cc1: CNc1ccc(NC(=O)NC2C[N-]CC3CCCCC3C2)cc1 | 111
- C[N]c1ccc(NC(=O)NC2CNCC3CCCCC3C2)cc1: C[N-]c1ccc(NC(=O)NC2CNCC3CCCCC3C2)cc1 | 202
- CNc1ccc([N]C(=O)NC2CNCC3CCCCC3C2)cc1: CNc1ccc([N-]C(=O)NC2CNCC3CCCCC3C2)cc1 | 220
- [CH2]S(=O)(=O)c1ccc(CN)[nH]1: [CH2-]S(=O)(=O)c1ccc(CN)[nH]1 | 221
- N#CC1CC(C(=O)O)C[CH]C1=O: N#CC1CC(C(=O)O)C[CH-]C1=O | 231
- N#CC1C[C](C(=O)O)CCC1=O: N#CC1C[C-](C(=O)O)CCC1=O | 237
- C1=C(Cc2ccccc2)[N]c2ccccc21: c1ccc(Cc2cc3ccccc3[n-]2)cc1 | 244
- CC1C[C](C(N)=O)C(=O)O1: CC1C[C-](C(N)=O)C(=O)O1 | 254
- CNc1ccc(NC(=O)[N]C2CNCC3CCCCC3C2)cc1: CNc1ccc(NC(=O)[N-]C2CNCC3CCCCC3C2)cc1 | 268
- N#C[C]1CC(C(=O)O)CCC1=O: N#C[C-]1CC(C(=O)O)CCC1=O | 272
- CS(=O)(=O)C1=CC=C(CN)[N]1: CS(=O)(=O)c1ccc(CN)[n-]1 | 310
- CC1CC(C([NH])=O)C(=O)O1: CC1CC(C([NH-])=O)C(=O)O1 | 316
- N#CC1CC(C([O])=O)CCC1=O: N#CC1CC(C(=O)[O-])CCC1=O | 408